Bonds broken and formed (computed, isolated molecules, 298.15 K, bond dissociation enthalpies in kcal/mol, ±0.5 kcal/mol):

C=CC1CC1OC(C)=O + Br (hydrogen bromide) → C=CC1CC1Br + CC(=O)O (acetic acid); broken C-O in C=CC1CC1OC(C)=O 95.3, Br-H in Br (hydrogen bromide) 87.2; formed C-Br in C=CC1CC1Br 76.4, O-H in CC(=O)O (acetic acid) 109.3; ΔH 182.5 - 185.7 = -3.2 kcal/mol

C=CC1CC1[N+](=O)[O-] + N (ammonia) → NC1CC1[N+](=O)[O-] + C=C (ethylene); broken C-C in C=CC1CC1[N+](=O)[O-] 110.5, N-H in N (ammonia) 107.2; formed C-N in NC1CC1[N+](=O)[O-] 93.8, C-H in C=C (ethylene) 110.5; ΔH 217.7 - 204.3 = 13.4 kcal/mol

C=CC1CC1c1ccccc1 + OO (hydrogen peroxide) → O (water) + C=C(O)C1CC1c1ccccc1; broken H-C in C=CC1CC1c1ccccc1 106.5, O-O in OO (hydrogen peroxide) 50.1; formed H-O in O (water) 118.6, C-O in C=C(O)C1CC1c1ccccc1 107.2; ΔH 156.6 - 225.8 = -69.2 kcal/mol